## Geometry (computed, gas phase, Å, at the energy minimum)

33
C10H18F3NO
H -1.03 -1.75 -0.95
C 1.02 -1.87 -2.75
H -0.84 -1.46 1.52
F -0.95 2.73 -0.93
C 0.69 0.32 -1.61
C -0.40 0.45 0.66
H 1.44 0.76 -2.25
C -0.05 -1.78 -0.47
H -2.36 1.86 4.45
H 1.60 1.06 0.21
H 1.66 -3.67 -3.50
C 0.32 2.55 -0.54
H 1.97 -1.27 -0.95
H -0.65 1.41 4.49
H -0.27 0.43 -2.12
H -1.15 2.89 3.67
H -1.88 0.05 2.80
C -1.43 1.86 3.88
H 0.63 -3.82 -2.26
H 1.78 -1.39 -3.38
F 0.53 3.33 0.51
C -0.09 -1.03 0.85
O -0.37 1.14 1.89
H -2.39 1.54 1.98
H 0.19 -2.83 -0.28
H 0.06 -1.74 -3.25
C 0.63 1.08 -0.28
C -1.60 1.09 2.59
F 1.09 3.03 -1.53
H 0.88 -1.10 1.36
C 0.98 -1.16 -1.41
N 1.41 -3.27 -2.60
H -1.39 0.56 0.20

Structure: CCO[C@@H]1CC[C@@H](CN)C[C@H]1C(F)(F)F